Bond lengths and angles, calculated (isolated molecules, atoms numbered as in the SMILES, hydrogens last)

C[Si](C)(CB(O)O)[C@H]1CCc2[nH]c(Cl)nc21:

| bond | length (Å) |
| --- | --- |
| C1-Si2 | 1.872 |
| Si2-C3 | 1.866 |
| Si2-C4 | 1.877 |
| C4-B5 | 1.557 |
| B5-O6 | 1.370 |
| B5-O7 | 1.369 |
| Si2-C8 | 1.898 |
| C8-C9 | 1.566 |
| C9-C10 | 1.557 |
| C10-C11 | 1.487 |
| C11:N12 | 1.377 |
| N12:C13 | 1.361 |
| C13-Cl14 | 1.706 |
| C13:N15 | 1.307 |
| N15:C16 | 1.387 |
| C16-C8 | 1.504 |
| C16:C11 | 1.356 |

| angle | value (degrees) |
| --- | --- |
| C1-Si2-C3 | 110.5 |
| C1-Si2-C4 | 109.6 |
| C1-Si2-C8 | 107.2 |
| C3-Si2-C4 | 110.3 |
| C3-Si2-C8 | 108.4 |
| C4-Si2-C8 | 110.8 |
| Si2-C4-B5 | 106.6 |
| C4-B5-O6 | 117.8 |
| C4-B5-O7 | 118.2 |
| O6-B5-O7 | 123.7 |
| Si2-C8-C9 | 111.0 |
| Si2-C8-C16 | 119.3 |
| C9-C8-C16 | 99.9 |
| C8-C9-C10 | 109.0 |

C[Si](C)(CB(O)O)[C@H]1OCCC[C@@H]1C#N:

| bond | length (Å) |
| --- | --- |
| C1-Si2 | 1.859 |
| Si2-C3 | 1.867 |
| Si2-C4 | 1.872 |
| C4-B5 | 1.568 |
| B5-O6 | 1.369 |
| B5-O7 | 1.364 |
| Si2-C8 | 1.913 |
| C8-O9 | 1.425 |
| O9-C10 | 1.420 |
| C10-C11 | 1.516 |
| C11-C12 | 1.522 |
| C12-C13 | 1.536 |
| C13-C14 | 1.461 |
| C14#N15 | 1.157 |
| C13-C8 | 1.545 |

| angle | value (degrees) |
| --- | --- |
| C1-Si2-C3 | 111.2 |
| C1-Si2-C4 | 110.3 |
| C1-Si2-C8 | 106.5 |
| C3-Si2-C4 | 110.3 |
| C3-Si2-C8 | 107.1 |
| C4-Si2-C8 | 111.3 |
| Si2-C4-B5 | 114.5 |
| C4-B5-O6 | 118.2 |
| C4-B5-O7 | 124.5 |
| O6-B5-O7 | 117.2 |
| Si2-C8-O9 | 104.9 |
| Si2-C8-C13 | 116.7 |
| O9-C8-C13 | 108.7 |
| C8-O9-C10 | 112.9 |